## Proton affinities (calculated, isolated molecules, 298.15 K, ±0.5 kcal/mol)

### CC(C)(C#N)CC(=O)O

{"ion_formed": "CC(C)(C#[NH+])CC(=O)O", "atom": "N", "proton_affinity_kcal_per_mol": 197.5}
{"ion_formed": "CC(C)(C#N)CC(O)=[OH+]", "atom": "O", "proton_affinity_kcal_per_mol": 193.1}
{"ion_formed": "CC(C)(C#N)CC(=O)[OH2+]", "atom": "O", "proton_affinity_kcal_per_mol": 176.5}

### CC(C)(C#N)CC1CC1

{"ion_formed": "CC(C)(C#[NH+])CC1CC1", "atom": "N", "proton_affinity_kcal_per_mol": 196.6}

### CC(C)(C#N)CC=O

{"ion_formed": "CC(C)(C#[NH+])CC=O", "atom": "N", "proton_affinity_kcal_per_mol": 197.3}
{"ion_formed": "CC(C)(C#N)CC=[OH+]", "atom": "O", "proton_affinity_kcal_per_mol": 187.8}

### CC(C)(C#N)CCN

{"ion_formed": "CC(C)(C#N)CC[NH3+]", "atom": "N", "proton_affinity_kcal_per_mol": 222.2}
{"ion_formed": "CC(C)(C#[NH+])CCN", "atom": "N", "proton_affinity_kcal_per_mol": 196.0}

### CC(C)(C#N)CCO

{"ion_formed": "CC(C)(C#[NH+])CCO", "atom": "N", "proton_affinity_kcal_per_mol": 200.7}
{"ion_formed": "CC(C)(C#N)CC[OH2+]", "atom": "O", "proton_affinity_kcal_per_mol": 194.5}

### CC(C)(C#N)CF

{"ion_formed": "CC(C)(C#[NH+])CF", "atom": "N", "proton_affinity_kcal_per_mol": 190.5}

### CC(C)(C#N)CN

{"ion_formed": "CC(C)(C#N)C[NH3+]", "atom": "N", "proton_affinity_kcal_per_mol": 212.7}
{"ion_formed": "CC(C)(C#[NH+])CN", "atom": "N", "proton_affinity_kcal_per_mol": 197.9}